# Enthalpies of isomers, calculated (gas phase, 298.15 K)

## C9H15BO4S (±0.7 kcal/mol)

isomer	relative enthalpy (kcal/mol)
C#C[C@]1(B(O)O)CCCC[C@@H]1S(C)(=O)=O	33.7
O=C(O[C@@H]1CC[C@@H](B(O)O)CC1)[C@H]1CS1	0.0

## C8H17NO2Si (±0.5 kcal/mol)

isomer	relative enthalpy (kcal/mol)
C[Si](C)(C)CN(C=O)C[C@H]1CO1	39.9
COC[C@](O)(C#N)C[Si](C)(C)C	29.7
CC(=O)CN(C=O)C[Si](C)(C)C	11.5
C[Si](C)(C)[C@H](O)[C@H](O)CCC#N	21.2
C[Si](C)(C)C[C@H](CC=O)C(N)=O	0.0
C/N=C(/CC(=O)O)C[Si](C)(C)C	3.3
CC(=O)COC(=N)C[Si](C)(C)C	12.7
CC(=O)NCO/C=C/[Si](C)(C)C	17.7
C/N=C(\COC(C)=O)[Si](C)(C)C	22.1
CC(=O)C[C@H](C[Si](C)(C)C)N=O	60.2
C/N=C(/CCC(=O)O)[Si](C)(C)C	12.1
C[Si](C)(C)C(=O)CCC(=O)CN	20.4

## C5H13NOSi (±0.4 kcal/mol)

isomer	relative enthalpy (kcal/mol)
C/C(=N\O)[Si](C)(C)C	51.7
C[Si](C)(C)CCN=O	69.1
CCCOC(=N)C[SiH3]	51.3
NCC[C@H]([SiH3])CC=O	59.3
C[Si](C)(C)CC(N)=O	0.0
NCO[SiH2]C1CCC1	41.4

## C11H19NO3S (±0.7 kcal/mol)

isomer	relative enthalpy (kcal/mol)
COC(=O)[C@]1(N(C)C)CCS[C@H]2[C@@H](O)C[C@H]21	39.5
CC(=O)N[C@H]1[C@H]2CCC[C@H]2C[C@@H]1S(C)(=O)=O	0.0
CC(=O)[C@H](S)[C@@](C)(C1CCCCC1)[N+](=O)[O-]	65.6
OCC[C@H]1S[C@@H](/C=N/O)C[C@H]2CCOC[C@@H]21	56.8
O=S(=O)(NC1CCCC1)[C@@H]1[C@H]2CCOC[C@H]21	45.1

## C12H12O3 (±0.2 kcal/mol)

isomer	relative enthalpy (kcal/mol)
CC(=O)Oc1cccc(/C=C/CC=O)c1	0.0
CC(=O)Oc1cccc(/C=C\CC=O)c1	0.1

## C8H13N7O2 (±0.3 kcal/mol)

isomer	relative enthalpy (kcal/mol)
Cc1nc(/N=N/[C@]2([N+](=O)[O-])CN2)nn1C(C)C	0.0
Cc1nc(/N=N\[C@]2([N+](=O)[O-])CN2)nn1C(C)C	8.3

## C5H12N2O (±0.4 kcal/mol)

isomer	relative enthalpy (kcal/mol)
CC(C)(N)CC(N)=O	0.0
NN1CC[C@H](CO)C1	49.8
C/N=C(\N)CCCO	25.5
NCC(CN)CC=O	31.6
OCN1CCNCC1	35.9
CN(C)/C=N/CCO	39.3
C[C@H](CCN)C(N)=O	5.1
CCNC(=O)CCN	10.1
NCN1CC[C@H](O)C1	32.6
CCCC(=O)NCN	8.9
CN1CCN(O)CC1	65.4
ON[C@H]1CCCNC1	60.1

## C13H15NO (±0.2 kcal/mol)

isomer	relative enthalpy (kcal/mol)
Cc1ccc(CC(=O)/N=C\C2CC2)cc1	0.0
Cc1ccc(CC(=O)/N=C/C2CC2)cc1	0.3